# Calculated conformers (isolated molecules, atoms numbered as in the SMILES, hydrogens last, ±0.4 kJ/mol)

## O=CCS(=O)(=O)NCS

conformer	shape	energy above the lowest (kJ/mol)
1	O1-C2-C3-S4 19°; C2-C3-S4-O5 61°; C3-S4-N7-C8 -88°; S4-N7-C8-S9 67°; N7-C8-S9-H16 -86°; hydrogen bond N7-H···O1 2.17 Å	0.00
2	O1-C2-C3-S4 128°; C2-C3-S4-O5 52°; C3-S4-N7-C8 -94°; S4-N7-C8-S9 -84°; N7-C8-S9-H16 68°	1.42
3	O1-C2-C3-S4 -110°; C2-C3-S4-O5 -49°; C3-S4-N7-C8 -102°; S4-N7-C8-S9 -83°; N7-C8-S9-H16 69°	2.00
4	O1-C2-C3-S4 -152°; C2-C3-S4-O5 46°; C3-S4-N7-C8 -97°; S4-N7-C8-S9 -84°; N7-C8-S9-H16 68°	6.23
5	O1-C2-C3-S4 -123°; C2-C3-S4-O5 -54°; C3-S4-N7-C8 91°; S4-N7-C8-S9 -178°; N7-C8-S9-H16 64°	7.60

16
O=CCS(=O)(=O)NCS conformer 1, 0.00 kJ/mol
O -1.273 0.705 1.979
C -0.076 0.761 2.112
C 0.921 0.708 0.981
S 0.240 1.082 -0.625
O -0.264 2.408 -0.530
O 1.224 0.713 -1.592
N -1.021 0.078 -0.841
C -0.822 -1.238 -1.407
S 0.123 -2.455 -0.424
H 0.374 0.825 3.116
H 1.356 -0.293 0.949
H 1.721 1.430 1.146
H -1.686 0.159 -0.081
H -0.338 -1.137 -2.371
H -1.805 -1.677 -1.552
H 1.327 -2.068 -0.861

16
O=CCS(=O)(=O)NCS conformer 2, 1.42 kJ/mol
O 0.282 1.812 -2.596
C 0.627 1.896 -1.445
C -0.326 1.652 -0.298
S 0.326 0.471 0.853
O 1.634 0.904 1.224
O -0.694 0.238 1.825
N 0.533 -0.857 -0.083
C -0.521 -1.857 -0.134
S -0.508 -3.077 1.205
H 1.657 2.162 -1.164
H -1.286 1.298 -0.667
H -0.463 2.562 0.289
H 1.468 -1.223 0.041
H -0.410 -2.424 -1.055
H -1.480 -1.347 -0.161
H -0.839 -2.208 2.166

16
O=CCS(=O)(=O)NCS conformer 3, 2.00 kJ/mol
O -0.439 -2.479 -1.149
C 0.433 -1.657 -1.283
C 1.366 -1.269 -0.161
S 1.016 0.381 0.402
O 0.941 1.192 -0.775
O 1.917 0.672 1.465
N -0.474 0.250 1.056
C -1.636 0.714 0.318
S -1.976 2.491 0.432
H 0.585 -1.127 -2.235
H 2.397 -1.224 -0.515
H 1.268 -1.947 0.683
H -0.452 0.495 2.036
H -1.528 0.426 -0.722
H -2.515 0.216 0.719
H -0.902 2.866 -0.271

16
O=CCS(=O)(=O)NCS conformer 4, 6.23 kJ/mol
O -0.285 -2.750 -2.460
C -0.000 -1.999 -1.564
C -0.574 -0.599 -1.489
S 0.498 0.540 -0.660
O 1.813 0.357 -1.180
O -0.153 1.812 -0.678
N 0.528 -0.051 0.873
C -0.355 0.543 1.867
S 0.265 2.046 2.665
H 0.672 -2.301 -0.748
H -1.522 -0.611 -0.950
H -0.744 -0.207 -2.490
H 1.489 -0.155 1.173
H -0.502 -0.176 2.669
H -1.316 0.741 1.402
H 0.187 2.810 1.570

## C1CC[C@H]2CSCO[C@H]2NC1

conformer	shape	energy above the lowest (kJ/mol)
1	C3 on C4 axial; N10 on C9 equatorial	0.00
2	differs in other angles	10.40
3	differs in other angles	11.24
4	differs in other angles	26.50

## C1CC[C@H]2CSCO[C@@H]2NC1

conformer	shape	energy above the lowest (kJ/mol)
1	C3 on C4 equatorial; N10 on C9 equatorial	0.00
2	C3 on C4 equatorial; N10 on C9 equatorial	7.52
3	differs in other angles	14.51
4	differs in other angles	24.24
5	differs in other angles	30.95

## NC(=O)[C@H]1CCN(O)C(=O)C1

conformer	shape	energy above the lowest (kJ/mol)
1	H12-N1-C2-O3 -2°; N1-C2-C4-C5 -123°; C6-N7-O8-H19 157°; hydrogen bond O8-H···O10 1.91 Å	0.00
2	H12-N1-C2-O3 -2°; N1-C2-C4-C5 119°; C6-N7-O8-H19 -160°; hydrogen bond O8-H···O10 1.90 Å	1.45
3	H12-N1-C2-O3 -171°; N1-C2-C4-C5 90°; C6-N7-O8-H19 153°; hydrogen bond O8-H···O10 1.91 Å	4.40
4	H12-N1-C2-O3 179°; N1-C2-C4-C5 -61°; C6-N7-O8-H19 -160°; hydrogen bond O8-H···O10 1.91 Å	10.60

## O/N=C\[C@H]1CCc2ncoc2S1

conformer	shape	energy above the lowest (kJ/mol)
1	H13-O1-N2-C3 177°; N2-C3-C4-C5 83°	0.00
2	H13-O1-N2-C3 178°; N2-C3-C4-C5 83°	4.63
3	H13-O1-N2-C3 -178°; N2-C3-C4-C5 -54°	15.89
4	H13-O1-N2-C3 -177°; N2-C3-C4-C5 -84°	23.15

## CO[C@]1(S(C)(=O)=O)CC[C@H](C(=O)O)C[C@H](CO)N1

conformer	shape	energy above the lowest (kJ/mol)
1	C1-O2-C3-S4 171°; O2-C3-S4-C5 45°; C9-C10-C11-O12 -105°; C10-C11-O13-H30 -178°; C14-C15-C16-O17 -175°; hydrogen bond O17-H···O7 2.14 Å	0.00
2	C1-O2-C3-S4 -86°; O2-C3-S4-C5 -44°; C9-C10-C11-O12 -161°; C10-C11-O13-H30 175°; C14-C15-C16-O17 -176°; hydrogen bond N18-H···O17 2.21 Å	5.96
3	C1-O2-C3-S4 -86°; O2-C3-S4-C5 -44°; C9-C10-C11-O12 -16°; C10-C11-O13-H30 178°; C14-C15-C16-O17 -55°; hydrogen bond N18-H···O6 2.26 Å	8.84
4	C1-O2-C3-S4 80°; O2-C3-S4-C5 53°; C9-C10-C11-O12 -105°; C10-C11-O13-H30 -178°; C14-C15-C16-O17 -62°	11.71
5	C1-O2-C3-S4 -179°; O2-C3-S4-C5 -48°; C9-C10-C11-O12 -23°; C10-C11-O13-H30 178°; C14-C15-C16-O17 -177°	22.27